# Bond strengths (calculated, gas phase, 298.15 K, machine-learned potential, ±0.02 eV)

## CC(CCS)N[N+](=O)[O-]

| bond | radicals formed | bond dissociation enthalpy (eV) |
| --- | --- | --- |
| C-C | methyl radical, [CH3] + O=[N+]([O-])N[CH]CCS | 3.645 |
| C-C | C[CH]N[N+](=O)[O-] + [CH2]CS | 3.613 |
| C-C | [CH2]C(C)N[N+](=O)[O-] + [CH2]S | 3.651 |
| C-S | [CH2]CC(C)N[N+](=O)[O-] + sulfanyl radical, [SH] | 3.236 |
| C-N | C[CH]CCS + [NH][N+](=O)[O-] | 3.968 |
| C-H | [CH2]C(CCS)N[N+](=O)[O-] + hydrogen atom, [H] | 4.441 |
| C-H | C[C](CCS)N[N+](=O)[O-] + hydrogen atom, [H] | 4.131 |
| C-H | CC([CH]CS)N[N+](=O)[O-] + hydrogen atom, [H] | 4.242 |
| C-H | CC(C[CH]S)N[N+](=O)[O-] + hydrogen atom, [H] | 4.057 |
| S-H | CC(CC[S])N[N+](=O)[O-] + hydrogen atom, [H] | 3.787 |
| N-H | CC(CCS)[N][N+](=O)[O-] + hydrogen atom, [H] | 4.342 |
| N-N | CC([NH])CCS + O=[N+][O-] | 2.196 |

## CC(CCS)S(C)(=O)=O

| bond | radicals formed | bond dissociation enthalpy (eV) |
| --- | --- | --- |
| C-C | methyl radical, [CH3] + CS(=O)(=O)[CH]CCS | 3.886 |
| C-C | C[CH]S(C)(=O)=O + [CH2]CS | 3.855 |
| C-C | [CH2]C(C)S(C)(=O)=O + [CH2]S | 3.579 |
| C-S | [CH2]CC(C)S(C)(=O)=O + sulfanyl radical, [SH] | 3.259 |
| C-S | C[CH]CCS + C[S](=O)=O | 3.099 |
| C-S | CC(CCS)[S](=O)=O + methyl radical, [CH3] | 3.075 |
| C-H | [CH2]C(CCS)S(C)(=O)=O + hydrogen atom, [H] | 4.394 |
| C-H | C[C](CCS)S(C)(=O)=O + hydrogen atom, [H] | 4.206 |
| C-H | CC([CH]CS)S(C)(=O)=O + hydrogen atom, [H] | 4.157 |
| C-H | CC(C[CH]S)S(C)(=O)=O + hydrogen atom, [H] | 4.109 |
| S-H | CC(CC[S])S(C)(=O)=O + hydrogen atom, [H] | 3.766 |
| C-H | [CH2]S(=O)(=O)C(C)CCS + hydrogen atom, [H] | 4.521 |

## CC(CCS)[N+](=O)[O-]

| bond | radicals formed | bond dissociation enthalpy (eV) |
| --- | --- | --- |
| C-C | methyl radical, [CH3] + O=[N+]([O-])[CH]CCS | 3.869 |
| C-C | C[CH][N+](=O)[O-] + [CH2]CS | 3.760 |
| C-C | [CH2]C(C)[N+](=O)[O-] + [CH2]S | 3.713 |
| C-S | [CH2]CC(C)[N+](=O)[O-] + sulfanyl radical, [SH] | 3.278 |
| C-H | [CH2]C(CCS)[N+](=O)[O-] + hydrogen atom, [H] | 4.471 |
| C-H | C[C](CCS)[N+](=O)[O-] + hydrogen atom, [H] | 4.102 |
| C-H | CC([CH]CS)[N+](=O)[O-] + hydrogen atom, [H] | 4.330 |
| C-H | CC(C[CH]S)[N+](=O)[O-] + hydrogen atom, [H] | 4.110 |
| S-H | CC(CC[S])[N+](=O)[O-] + hydrogen atom, [H] | 3.803 |
| C-N | C[CH]CCS + O=[N+][O-] | 2.756 |

## CC(CC[N+](=O)[O-])C(C)(C)C

| bond | radicals formed | bond dissociation enthalpy (eV) |
| --- | --- | --- |
| C-C | methyl radical, [CH3] + CC(C)(C)[CH]CC[N+](=O)[O-] | 3.730 |
| C-C | C[CH]C(C)(C)C + [CH2]C[N+](=O)[O-] | 3.801 |
| C-C | [CH2]C(C)C(C)(C)C + [CH2][N+](=O)[O-] | 3.905 |
| C-C | C[CH]CC[N+](=O)[O-] + tert-butyl radical, C[C](C)C | 3.576 |
| C-C | C[C](C)C(C)CC[N+](=O)[O-] + methyl radical, [CH3] | 3.658 |
| C-H | [CH2]C(CC[N+](=O)[O-])C(C)(C)C + hydrogen atom, [H] | 4.344 |
| C-H | C[C](CC[N+](=O)[O-])C(C)(C)C + hydrogen atom, [H] | 4.181 |
| C-H | CC([CH]C[N+](=O)[O-])C(C)(C)C + hydrogen atom, [H] | 4.261 |
| C-H | CC(C[CH][N+](=O)[O-])C(C)(C)C + hydrogen atom, [H] | 4.151 |
| C-H | [CH2]C(C)(C)C(C)CC[N+](=O)[O-] + hydrogen atom, [H] | 4.402 |
| C-N | [CH2]CC(C)C(C)(C)C + O=[N+][O-] | 2.700 |

## CC(CC[N+](=O)[O-])Cc1ccccc1

| bond | radicals formed | bond dissociation enthalpy (eV) |
| --- | --- | --- |
| C-C | methyl radical, [CH3] + O=[N+]([O-])CC[CH]Cc1ccccc1 | 3.846 |
| C-C | C[CH]Cc1ccccc1 + [CH2]C[N+](=O)[O-] | 3.925 |
| C-C | [CH2]C(C)Cc1ccccc1 + [CH2][N+](=O)[O-] | 3.962 |
| C-C | C[CH]CC[N+](=O)[O-] + benzyl radical, [CH2]c1ccccc1 | 3.333 |
| C-C | [CH2]C(C)CC[N+](=O)[O-] + phenyl radical, [c]1ccccc1 | 4.486 |
| C-H | [CH2]C(CC[N+](=O)[O-])Cc1ccccc1 + hydrogen atom, [H] | 4.428 |
| C-H | C[C](CC[N+](=O)[O-])Cc1ccccc1 + hydrogen atom, [H] | 4.185 |
| C-H | CC([CH]C[N+](=O)[O-])Cc1ccccc1 + hydrogen atom, [H] | 4.329 |
| C-H | CC(C[CH][N+](=O)[O-])Cc1ccccc1 + hydrogen atom, [H] | 4.174 |
| C-H | CC([CH]c1ccccc1)CC[N+](=O)[O-] + hydrogen atom, [H] | 3.822 |
| C-H | CC(CC[N+](=O)[O-])Cc1[c]cccc1 + hydrogen atom, [H] | 4.889 |
| C-H | CC(CC[N+](=O)[O-])Cc1c[c]ccc1 + hydrogen atom, [H] | 4.882 |
| C-H | CC(CC[N+](=O)[O-])Cc1cc[c]cc1 + hydrogen atom, [H] | 4.896 |
| C-N | [CH2]CC(C)Cc1ccccc1 + O=[N+][O-] | 2.711 |

## CC(CC[N+](=O)[O-])OS(=O)(=O)O

| bond | radicals formed | bond dissociation enthalpy (eV) |
| --- | --- | --- |
| C-C | methyl radical, [CH3] + O=[N+]([O-])CC[CH]OS(=O)(=O)O | 4.027 |
| C-C | C[CH]OS(=O)(=O)O + [CH2]C[N+](=O)[O-] | 4.110 |
| C-C | [CH2]C(C)OS(=O)(=O)O + [CH2][N+](=O)[O-] | 4.093 |
| C-O | C[CH]CC[N+](=O)[O-] + [O]S(=O)(=O)O | 4.111 |
| O-S | CC([O])CC[N+](=O)[O-] + O=[S](=O)O | 3.816 |
| O-S | CC(CC[N+](=O)[O-])O[S](=O)=O + hydroxyl radical, [OH] | 4.153 |
| C-H | [CH2]C(CC[N+](=O)[O-])OS(=O)(=O)O + hydrogen atom, [H] | 4.493 |
| C-H | C[C](CC[N+](=O)[O-])OS(=O)(=O)O + hydrogen atom, [H] | 4.263 |
| C-H | CC([CH]C[N+](=O)[O-])OS(=O)(=O)O + hydrogen atom, [H] | 4.386 |
| C-H | CC(C[CH][N+](=O)[O-])OS(=O)(=O)O + hydrogen atom, [H] | 4.260 |
| O-H | CC(CC[N+](=O)[O-])OS([O])(=O)=O + hydrogen atom, [H] | 4.902 |
| C-N | [CH2]CC(C)OS(=O)(=O)O + O=[N+][O-] | 2.799 |

## CC(CC[N+](=O)[O-])OS(C)(=O)=O

| bond | radicals formed | bond dissociation enthalpy (eV) |
| --- | --- | --- |
| C-C | methyl radical, [CH3] + CS(=O)(=O)O[CH]CC[N+](=O)[O-] | 3.933 |
| C-C | C[CH]OS(C)(=O)=O + [CH2]C[N+](=O)[O-] | 3.987 |
| C-C | [CH2]C(C)OS(C)(=O)=O + [CH2][N+](=O)[O-] | 4.038 |
| C-O | C[CH]CC[N+](=O)[O-] + CS([O])(=O)=O | 3.936 |
| O-S | CC([O])CC[N+](=O)[O-] + C[S](=O)=O | 3.601 |
| C-S | CC(CC[N+](=O)[O-])O[S](=O)=O + methyl radical, [CH3] | 3.444 |
| C-H | [CH2]C(CC[N+](=O)[O-])OS(C)(=O)=O + hydrogen atom, [H] | 4.486 |
| C-H | C[C](CC[N+](=O)[O-])OS(C)(=O)=O + hydrogen atom, [H] | 4.278 |
| C-H | CC([CH]C[N+](=O)[O-])OS(C)(=O)=O + hydrogen atom, [H] | 4.356 |
| C-H | CC(C[CH][N+](=O)[O-])OS(C)(=O)=O + hydrogen atom, [H] | 4.221 |
| C-H | [CH2]S(=O)(=O)OC(C)CC[N+](=O)[O-] + hydrogen atom, [H] | 4.538 |
| C-N | [CH2]CC(C)OS(C)(=O)=O + O=[N+][O-] | 2.718 |

## CC(CC[N+](=O)[O-])P(C)(C)=O

| bond | radicals formed | bond dissociation enthalpy (eV) |
| --- | --- | --- |
| C-C | methyl radical, [CH3] + CP(C)(=O)[CH]CC[N+](=O)[O-] | 3.722 |
| C-C | C[CH]P(C)(C)=O + [CH2]C[N+](=O)[O-] | 3.811 |
| C-C | [CH2]C(C)P(C)(C)=O + [CH2][N+](=O)[O-] | 3.910 |
| C-P | C[CH]CC[N+](=O)[O-] + C[P](C)=O | 3.591 |
| C-P | CC(CC[N+](=O)[O-])[P](C)=O + methyl radical, [CH3] | 3.726 |
| C-H | [CH2]C(CC[N+](=O)[O-])P(C)(C)=O + hydrogen atom, [H] | 4.350 |
| C-H | C[C](CC[N+](=O)[O-])P(C)(C)=O + hydrogen atom, [H] | 4.038 |
| C-H | CC([CH]C[N+](=O)[O-])P(C)(C)=O + hydrogen atom, [H] | 4.218 |
| C-H | CC(C[CH][N+](=O)[O-])P(C)(C)=O + hydrogen atom, [H] | 4.180 |
| C-H | [CH2]P(C)(=O)C(C)CC[N+](=O)[O-] + hydrogen atom, [H] | 4.459 |
| C-N | [CH2]CC(C)P(C)(C)=O + O=[N+][O-] | 2.735 |